Computed geometry (gas phase, Å, at the energy minimum)

33
C11H20O2
H 0.0477 -1.6011 3.5013
H -0.2242 0.7926 3.6360
C -0.4994 0.9725 -0.4340
C 0.8470 2.0497 -2.2940
H -0.5269 1.7919 2.2212
H 1.9066 -0.8650 1.0702
C -0.7817 -0.3039 0.3944
C -0.3356 -1.6388 2.4809
O -0.0267 -0.1516 -3.7538
H 1.2405 2.7590 -1.5661
H -1.4346 1.3529 -0.8524
C -0.6829 0.8010 2.6466
H 0.5873 -1.7964 -0.3934
H -1.8560 -0.3225 0.6074
H -1.0007 -2.4188 -0.0161
H -0.1151 1.7682 0.2034
H -0.7446 -2.2809 -2.4869
H -1.7568 0.6520 2.7717
C -0.0829 -0.3048 1.7765
C 0.4823 0.7531 -1.5883
H 0.1570 -2.4674 1.9733
C -0.1201 -0.2524 -2.5459
C 1.4256 -0.0844 1.6603
O 1.8484 1.8736 -3.2716
C -0.8852 -1.3791 -1.8929
C -0.4787 -1.5608 -0.4357
H 1.4049 0.3068 -1.2003
H 1.4743 1.2622 -3.9151
H -1.4045 -1.8554 2.5315
H 1.8767 -0.1003 2.6532
H 1.6623 0.8796 1.2088
H -1.9466 -1.1189 -1.9583
H -0.0576 2.4873 -2.7317

Structure: CC(C)(C)[C@@H]1CCC(=O)[C@@H](CO)C1

33
C11H20O2
C 0.3969 1.8862 1.6982
H -1.6776 -1.0898 -2.0579
C -0.5095 -2.5717 -0.1086
C 0.4341 -0.2084 -0.3576
C -0.5901 1.9405 0.5521
H 2.1580 -2.4523 -0.6242
O -1.6687 3.9883 1.3280
H -1.1374 3.9533 2.1297
C -1.8765 2.6433 0.9525
H 0.8551 -0.8627 1.6541
H -0.7155 -2.3287 -2.8486
H 2.0900 -1.4749 -2.0954
O 0.1763 2.4090 2.7737
C -0.8540 0.5214 0.0315
C 1.6605 1.1167 1.4194
H 0.0832 -2.7844 0.7808
H -1.4859 -2.2057 0.2089
H 0.9447 0.4110 -1.1082
H -0.6671 -3.5159 -0.6320
C 1.3446 -0.2782 0.8707
C 1.5334 -2.1785 -1.4732
H -1.5343 0.5954 -0.8166
H -1.3742 -0.0455 0.8099
C 0.1938 -1.5808 -1.0363
H -0.1088 2.5172 -0.2466
H -0.2218 -0.6381 -2.9520
C -0.6583 -1.3917 -2.2937
H 2.2265 1.6761 0.6683
H -2.3564 2.0811 1.7603
H 1.3643 -3.0825 -2.0592
H 2.2518 1.0729 2.3316
H -2.5592 2.6572 0.1034
H 2.2821 -0.7795 0.6369

Structure: CC(C)(C)[C@@H]1CCC(=O)[C@H](CO)C1